**Bond lengths and angles (computed, isolated molecules, atoms numbered as in the SMILES, hydrogens last)**

C=C(/C=C\[SiH3])c1ccc(C#N)cc1

bond,length (Å)
C1=C2,1.342
C2-C3,1.474
C3=C4,1.344
C4-Si5,1.864
C2-C6,1.480
C6:C7,1.398
C7:C8,1.387
C8:C9,1.395
C9-C10,1.434
C10#N11,1.158
C9:C12,1.397
C12:C13,1.385
C13:C6,1.399
C1-H14,1.081
C1-H15,1.081
C3-H16,1.087
C4-H17,1.086
Si5-H18,1.474
Si5-H19,1.477
Si5-H20,1.476
C7-H21,1.081
C8-H22,1.080
C12-H23,1.080
C13-H24,1.081

angle,value (degrees)
C1-C2-C3,121.1
C1-C2-C6,121.9
C3-C2-C6,117.0
C2-C3-C4,125.3
C3-C4-Si5,127.1
C2-C6-C7,119.9
C2-C6-C13,121.4
C7-C6-C13,118.7
C6-C7-C8,120.9
C7-C8-C9,119.7
C8-C9-C10,120.0
C8-C9-C12,120.1
C10-C9-C12,119.9
C9-C10-N11,179.9

O=C(c1nccc2c1CCS2)[C@]12CCCC[C@@H]1CCNC2

bond,length (Å)
O1=C2,1.217
C2-C3,1.511
C3:N4,1.343
N4:C5,1.331
C5:C6,1.391
C6:C7,1.386
C7:C8,1.399
C8-C9,1.505
C9-C10,1.529
C10-S11,1.823
C2-C12,1.528
C12-C13,1.540
C13-C14,1.526
C14-C15,1.526
C15-C16,1.526
C16-C17,1.526
C17-C18,1.526
C18-C19,1.528
C19-N20,1.461
N20-C21,1.456
C8:C3,1.394
C17-C12,1.546
S11-C7,1.748
C21-C12,1.541
C5-H22,1.082
C6-H23,1.080
C9-H24,1.091
C9-H25,1.088
C10-H26,1.086
C10-H27,1.089
C13-H28,1.088
C13-H29,1.096
C14-H30,1.091
C14-H31,1.094
C15-H32,1.091
C15-H33,1.095
C16-H34,1.089
C16-H35,1.093
C17-H36,1.101
C18-H37,1.093
C18-H38,1.092
C19-H39,1.090
C19-H40,1.094
N20-H41,1.013
C21-H42,1.094
C21-H43,1.087

angle,value (degrees)
O1-C2-C3,116.7
O1-C2-C12,122.9
C3-C2-C12,120.4
C2-C3-N4,118.2
C2-C3-C8,119.0
N4-C3-C8,122.8
C3-N4-C5,118.0
N4-C5-C6,124.1
C5-C6-C7,117.2
C6-C7-C8,120.1
C6-C7-S11,126.4
C8-C7-S11,113.5
C7-C8-C9,112.9
C7-C8-C3,117.7

N#C[C@H](CN)c1ccccc1

bond,length (Å)
N1#C2,1.157
C2-C3,1.464
C3-C4,1.554
C4-N5,1.445
C3-C6,1.512
C6:C7,1.392
C7:C8,1.392
C8:C9,1.389
C9:C10,1.392
C10:C11,1.388
C11:C6,1.395
C3-H12,1.092
C4-H13,1.090
C4-H14,1.090
N5-H15,1.012
N5-H16,1.012
C7-H17,1.082
C8-H18,1.081
C9-H19,1.081
C10-H20,1.081
C11-H21,1.083

angle,value (degrees)
N1-C2-C3,176.5
C2-C3-C4,108.7
C2-C3-C6,112.2
C4-C3-C6,111.3
C3-C4-N5,115.9
C3-C6-C7,122.3
C3-C6-C11,118.5
C7-C6-C11,119.2
C6-C7-C8,120.3
C7-C8-C9,120.3
C8-C9-C10,119.7
C9-C10-C11,120.0
C10-C11-C6,120.6

O=C1N[C@H](Br)[C@H]1C(F)F

bond,length (Å)
O1=C2,1.196
C2-N3,1.373
N3-C4,1.435
C4-Br5,1.949
C4-C6,1.544
C6-C7,1.503
C7-F8,1.357
C7-F9,1.359
C6-C2,1.544
N3-H10,1.006
C4-H11,1.083
C6-H12,1.086
C7-H13,1.088

angle,value (degrees)
O1-C2-N3,133.7
O1-C2-C6,135.7
N3-C2-C6,90.6
C2-N3-C4,96.0
N3-C4-Br5,114.6
N3-C4-C6,88.3
Br5-C4-C6,114.4
C4-C6-C7,116.0
C4-C6-C2,85.1
C7-C6-C2,114.7
C6-C7-F8,109.7
C6-C7-F9,110.0
F8-C7-F9,107.0

O=C(O)/C=C/C=C/F

bond,length (Å)
O1=C2,1.206
C2-O3,1.350
C2-C4,1.472
C4=C5,1.341
C5-C6,1.444
C6=C7,1.332
C7-F8,1.334
O3-H9,0.965
C4-H10,1.080
C5-H11,1.084
C6-H12,1.082
C7-H13,1.080

angle,value (degrees)
O1-C2-O3,122.6
O1-C2-C4,126.0
O3-C2-C4,111.4
C2-C4-C5,119.8
C4-C5-C6,124.0
C5-C6-C7,120.7
C6-C7-F8,121.5

NCCOc1c(F)nc(Cl)c2ncnnc12

bond,length (Å)
N1-C2,1.457
C2-C3,1.507
C3-O4,1.446
O4-C5,1.340
C5:C6,1.377
C6-F7,1.329
C6:N8,1.331
N8:C9,1.302
C9-Cl10,1.713
C9:C11,1.423
C11:N12,1.349
N12:C13,1.308
C13:N14,1.369
N14:N15,1.294
N15:C16,1.367
C16:C5,1.418
C16:C11,1.406
N1-H17,1.010
N1-H18,1.014
C2-H19,1.091
C2-H20,1.096
C3-H21,1.089
C3-H22,1.088
C13-H23,1.080

angle,value (degrees)
N1-C2-C3,108.9
C2-C3-O4,106.4
C3-O4-C5,117.1
O4-C5-C6,124.8
O4-C5-C16,120.0
C6-C5-C16,115.2
C5-C6-F7,118.9
C5-C6-N8,125.8
F7-C6-N8,115.3
C6-N8-C9,119.3
N8-C9-Cl10,118.4
N8-C9-C11,122.1
Cl10-C9-C11,119.5
C9-C11-N12,122.3